Conformers (computed, isolated molecules, atoms numbered as in the SMILES, hydrogens last, ±0.4 kJ/mol):

**C=C[C@@H](S)O/C=C/C(F)F**

| conformer | shape | relative energy (kJ/mol) |
| --- | --- | --- |
| 1 | C1-C2-C3-S4 111°; C2-C3-S4-H15 177°; C2-C3-O5-C6 162°; C3-O5-C6-C7 -2°; C6-C7-C8-F9 -121° | 0.00 |
| 2 | C1-C2-C3-S4 -120°; C2-C3-S4-H15 52°; C2-C3-O5-C6 169°; C3-O5-C6-C7 -176°; C6-C7-C8-F9 -121° | 1.83 |
| 3 | C1-C2-C3-S4 109°; C2-C3-S4-H15 42°; C2-C3-O5-C6 162°; C3-O5-C6-C7 3°; C6-C7-C8-F9 123° | 2.99 |
| 4 | C1-C2-C3-S4 18°; C2-C3-S4-H15 55°; C2-C3-O5-C6 167°; C3-O5-C6-C7 -175°; C6-C7-C8-F9 -120° | 3.00 |
| 5 | C1-C2-C3-S4 109°; C2-C3-S4-H15 174°; C2-C3-O5-C6 163°; C3-O5-C6-C7 -2°; C6-C7-C8-F9 -4° | 4.46 |

**O=P(O)(O)O[P@@](=O)(O)OCOC(F)(F)F**

| conformer | shape | relative energy (kJ/mol) |
| --- | --- | --- |
| 1 | O1-P2-O3-H16 -16°; O1-P2-O4-H17 75°; O1-P2-O5-P6 -55°; P2-O5-P6-O7 -55°; O5-P6-O8-H18 -47°; hydrogen bond O4-H···O7 2.04 Å; hydrogen bond O8-H···O1 2.00 Å | 0.00 |
| 2 | O1-P2-O3-H16 -13°; O1-P2-O4-H17 75°; O1-P2-O5-P6 -56°; P2-O5-P6-O7 -54°; O5-P6-O8-H18 -49°; hydrogen bond O4-H···O7 2.01 Å; hydrogen bond O8-H···O1 2.00 Å | 6.55 |
| 3 | O1-P2-O3-H16 -73°; O1-P2-O4-H17 11°; O1-P2-O5-P6 62°; P2-O5-P6-O7 39°; O5-P6-O8-H18 -176°; hydrogen bond O3-H···O7 1.98 Å | 7.77 |
| 4 | O1-P2-O3-H16 -167°; O1-P2-O4-H17 -70°; O1-P2-O5-P6 59°; P2-O5-P6-O7 40°; O5-P6-O8-H18 174°; hydrogen bond O4-H···O7 1.99 Å | 11.14 |
| 5 | O1-P2-O3-H16 3°; O1-P2-O4-H17 158°; O1-P2-O5-P6 -167°; P2-O5-P6-O7 25°; O5-P6-O8-H18 -79°; hydrogen bond O4-H···O7 1.82 Å | 22.18 |

**C=CO[C@@H](/C=C/[SiH3])c1ccc(N)cc1**

| conformer | shape | relative energy (kJ/mol) |
| --- | --- | --- |
| 1 | C1-C2-O3-C4 3°; C2-O3-C4-C5 162°; O3-C4-C5-C6 134°; O3-C4-C8-C9 -38°; C10-C11-N12-H26 27° | 0.00 |
| 2 | C1-C2-O3-C4 3°; C2-O3-C4-C5 165°; O3-C4-C5-C6 3°; O3-C4-C8-C9 141°; C10-C11-N12-H26 -26° | 0.08 |
| 3 | C1-C2-O3-C4 -7°; C2-O3-C4-C5 81°; O3-C4-C5-C6 5°; O3-C4-C8-C9 115°; C10-C11-N12-H26 27° | 2.54 |
| 4 | C1-C2-O3-C4 176°; C2-O3-C4-C5 173°; O3-C4-C5-C6 3°; O3-C4-C8-C9 -53°; C10-C11-N12-H26 157° | 4.49 |
| 5 | C1-C2-O3-C4 -1°; C2-O3-C4-C5 80°; O3-C4-C5-C6 138°; O3-C4-C8-C9 134°; C10-C11-N12-H26 -26° | 5.49 |

**C=CO[C@@H](/C=C\[SiH3])c1ccc(N)cc1**

| conformer | shape | relative energy (kJ/mol) |
| --- | --- | --- |
| 1 | C1-C2-O3-C4 4°; C2-O3-C4-C5 164°; O3-C4-C5-C6 3°; O3-C4-C8-C9 -42°; C10-C11-N12-H26 -26° | 0.00 |
| 2 | C1-C2-O3-C4 4°; C2-O3-C4-C5 165°; O3-C4-C5-C6 -137°; O3-C4-C8-C9 -31°; C10-C11-N12-H26 27° | 4.43 |
| 3 | C1-C2-O3-C4 3°; C2-O3-C4-C5 165°; O3-C4-C5-C6 -136°; O3-C4-C8-C9 151°; C10-C11-N12-H26 -155° | 4.45 |
| 4 | C1-C2-O3-C4 3°; C2-O3-C4-C5 165°; O3-C4-C5-C6 -126°; O3-C4-C8-C9 -34°; C10-C11-N12-H26 157° | 5.84 |

**C=C[C@@H]1S[C@@H]([N+](=O)[O-])[C@@](Br)(S(C)(=O)=O)S1**

| conformer | shape | relative energy (kJ/mol) |
| --- | --- | --- |
| 1 | C1-C2-C3-S4 -120°; S4-C5-N6-O7 -127°; C5-C9-S11-C12 68° | 0.00 |
| 2 | C1-C2-C3-S4 -121°; S4-C5-N6-O7 -135°; C5-C9-S11-C12 -60° | 0.04 |
| 3 | C1-C2-C3-S4 -120°; S4-C5-N6-O7 48°; C5-C9-S11-C12 -177° | 4.83 |
| 4 | C1-C2-C3-S4 106°; S4-C5-N6-O7 43°; C5-C9-S11-C12 -61° | 9.20 |
| 5 | C1-C2-C3-S4 102°; S4-C5-N6-O7 -110°; C5-C9-S11-C12 80° | 10.46 |

**C=C[C@@H]1S[C@H]([N+](=O)[O-])[C@@](Br)(S(C)(=O)=O)S1**

| conformer | shape | relative energy (kJ/mol) |
| --- | --- | --- |
| 1 | C1-C2-C3-S4 -121°; S4-C5-N6-O7 132°; C5-C9-S11-C12 -170° | 0.00 |
| 2 | C1-C2-C3-S4 38°; S4-C5-N6-O7 130°; C5-C9-S11-C12 -172° | 10.11 |
| 3 | C1-C2-C3-S4 -120°; S4-C5-N6-O7 128°; C5-C9-S11-C12 -60° | 10.94 |
| 4 | C1-C2-C3-S4 112°; S4-C5-N6-O7 124°; C5-C9-S11-C12 81° | 19.53 |
| 5 | C1-C2-C3-S4 39°; S4-C5-N6-O7 130°; C5-C9-S11-C12 -65° | 20.30 |